# Geometry (computed, gas phase, Å, at the energy minimum)

## O=C(Cc1ccc(Cl)cc1)Cc1cccs1, C13H11ClOS

Rotational constants (GHz): 0.639, 0.322, 0.248

27
O=C(Cc1ccc(Cl)cc1)Cc1cccs1
O 2.14 2.40 -0.71
C 1.84 1.26 -0.98
C 2.13 0.12 -0.02
C 1.02 -0.02 0.99
C 0.64 1.07 1.78
C -0.40 0.96 2.70
C -1.06 -0.25 2.82
Cl -2.37 -0.39 3.95
C -0.70 -1.35 2.05
C 0.34 -1.22 1.14
C 1.12 0.93 -2.28
C -0.12 0.11 -2.06
C -1.29 0.51 -1.49
C -2.25 -0.54 -1.39
C -1.77 -1.72 -1.87
S -0.18 -1.56 -2.47
H 3.07 0.37 0.48
H 2.25 -0.81 -0.56
H 1.16 2.01 1.67
H -0.69 1.80 3.31
H -1.24 -2.28 2.16
H 0.61 -2.07 0.53
H 0.89 1.87 -2.78
H 1.83 0.38 -2.91
H -1.47 1.52 -1.16
H -3.23 -0.42 -0.96
H -2.28 -2.67 -1.93

## O=C(Cc1ccc(F)cc1)CC1CC1, C12H13FO

Rotational constants (GHz): 1.034, 0.473, 0.391

27
O=C(Cc1ccc(F)cc1)CC1CC1
O -0.10 2.82 -1.15
C -0.62 2.00 -0.43
C -1.73 1.09 -0.93
C -1.21 -0.33 -0.99
C -1.67 -1.30 -0.11
C -1.16 -2.60 -0.14
C -0.18 -2.89 -1.06
F 0.32 -4.14 -1.10
C 0.30 -1.95 -1.96
C -0.22 -0.67 -1.91
C -0.17 1.82 1.01
C 1.32 1.60 1.10
C 1.89 0.91 2.30
C 1.86 0.21 0.96
H -2.58 1.15 -0.25
H -2.03 1.44 -1.92
H -2.44 -1.05 0.61
H -1.51 -3.36 0.54
H 1.07 -2.23 -2.67
H 0.15 0.09 -2.59
H -0.70 0.98 1.47
H -0.45 2.73 1.55
H 1.91 2.39 0.66
H 2.84 1.24 2.67
H 1.19 0.57 3.05
H 2.79 0.07 0.44
H 1.14 -0.59 0.83

## O=C(Cc1ccc(F)cc1)Cc1ccc(F)cc1, C15H12F2O

Rotational constants (GHz): 0.463, 0.451, 0.269

30
O=C(Cc1ccc(F)cc1)Cc1ccc(F)cc1
O -1.16 -2.50 2.01
C -1.41 -1.80 1.05
C -1.25 -2.30 -0.37
C -0.36 -1.39 -1.18
C 0.99 -1.25 -0.85
C 1.81 -0.38 -1.54
C 1.26 0.36 -2.58
F 2.05 1.22 -3.25
C -0.06 0.25 -2.95
C -0.87 -0.64 -2.24
C -1.88 -0.36 1.25
C -0.68 0.56 1.39
C 0.25 0.34 2.40
C 1.37 1.15 2.52
C 1.54 2.19 1.62
F 2.62 2.97 1.73
C 0.63 2.44 0.62
C -0.49 1.62 0.51
H -2.24 -2.35 -0.82
H -0.84 -3.31 -0.31
H 1.39 -1.83 -0.03
H 2.85 -0.25 -1.28
H -0.45 0.83 -3.77
H -1.92 -0.74 -2.51
H -2.49 -0.34 2.15
H -2.48 -0.04 0.40
H 0.11 -0.49 3.09
H 2.11 0.99 3.29
H 0.79 3.26 -0.07
H -1.20 1.79 -0.28

## O=C(Cc1ccc([N+](=O)[O-])cc1)C[C@H]1CO1, C11H11NO4

Rotational constants (GHz): 1.016, 0.272, 0.232

27
O=C(Cc1ccc([N+](=O)[O-])cc1)C[C@H]1CO1
O 1.56 0.70 -2.90
C 0.69 0.71 -2.07
C 0.82 1.50 -0.78
C 0.90 0.57 0.41
C -0.19 0.40 1.26
C -0.12 -0.48 2.33
C 1.05 -1.19 2.53
N 1.13 -2.12 3.67
O 2.17 -2.75 3.81
O 0.16 -2.21 4.40
C 2.15 -1.04 1.70
C 2.07 -0.16 0.64
C -0.60 -0.07 -2.26
C -1.79 0.84 -2.42
C -3.10 0.46 -1.92
O -2.30 1.42 -1.21
H 1.73 2.10 -0.86
H -0.04 2.15 -0.67
H -1.10 0.95 1.07
H -0.95 -0.62 3.00
H 3.05 -1.61 1.90
H 2.92 -0.03 -0.02
H -0.77 -0.72 -1.40
H -0.48 -0.69 -3.16
H -1.74 1.54 -3.25
H -3.21 -0.49 -1.41
H -3.99 0.87 -2.38

## O=C(Cc1ccc([N+](=O)[O-])cc1)Cc1ccco1, C13H11NO4

Rotational constants (GHz): 0.697, 0.303, 0.247

29
O=C(Cc1ccc([N+](=O)[O-])cc1)Cc1ccco1
O 1.76 2.55 1.74
C 1.41 2.21 0.63
C 2.05 1.03 -0.07
C 1.30 -0.25 0.24
C 1.07 -0.61 1.57
C 0.36 -1.77 1.87
C -0.10 -2.55 0.82
N -0.86 -3.77 1.13
O -1.27 -4.44 0.19
O -1.03 -4.05 2.31
C 0.13 -2.23 -0.50
C 0.84 -1.07 -0.78
C 0.28 2.93 -0.09
C -0.73 2.02 -0.68
C -1.84 1.42 -0.19
C -2.37 0.62 -1.25
C -1.54 0.79 -2.30
O -0.53 1.64 -1.98
H 3.08 0.96 0.29
H 2.06 1.19 -1.15
H 1.42 0.02 2.37
H 0.16 -2.06 2.89
H -0.24 -2.87 -1.28
H 1.02 -0.79 -1.81
H -0.18 3.61 0.63
H 0.73 3.53 -0.88
H -2.23 1.54 0.81
H -3.25 -0.00 -1.22
H -1.53 0.41 -3.31

## O=C(Cc1ccccc1)CC(F)(F)F, C10H9F3O

Rotational constants (GHz): 1.245, 0.416, 0.353

23
O=C(Cc1ccccc1)CC(F)(F)F
O 0.67 -1.86 -2.28
C 0.76 -1.34 -1.19
C -0.29 -1.53 -0.12
C -0.99 -0.22 0.18
C -0.76 0.46 1.37
C -1.38 1.69 1.61
C -2.23 2.24 0.66
C -2.46 1.56 -0.53
C -1.84 0.34 -0.77
C 1.92 -0.40 -0.90
C 2.89 -0.94 0.12
F 2.36 -1.00 1.35
F 3.29 -2.18 -0.19
F 3.98 -0.17 0.21
H -1.00 -2.27 -0.49
H 0.18 -1.91 0.79
H -0.09 0.04 2.11
H -1.19 2.21 2.54
H -2.71 3.19 0.85
H -3.12 1.98 -1.27
H -2.02 -0.19 -1.70
H 1.56 0.55 -0.52
H 2.47 -0.24 -1.82